## Computed enthalpies of isomers (isolated molecules, 298.15 K)

### C6H3FO (±0.016 eV)

{"isomer": "C#Cc1cocc1F", "enthalpy_above_the_lowest_of_these_ev": 0.198}
{"isomer": "C#Cc1ccc(F)o1", "enthalpy_above_the_lowest_of_these_ev": 0.000}

### C7H13NO2 (±0.009 eV)

{"isomer": "O[C@@H]1OCC[C@@H]2CCN[C@H]21", "enthalpy_above_the_lowest_of_these_ev": 0.090}
{"isomer": "O[C@@H]1OCC[C@H]2CCN[C@@H]21", "enthalpy_above_the_lowest_of_these_ev": 0.078}
{"isomer": "O[C@@H]1OCC[C@@H]2CCN[C@@H]21", "enthalpy_above_the_lowest_of_these_ev": 0.025}
{"isomer": "O[C@@H]1OCC[C@H]2CCN[C@H]21", "enthalpy_above_the_lowest_of_these_ev": 0.000}

### C12H7F3N2O4 (±0.04 eV)

{"isomer": "O=[N+]([O-])c1ccc(Oc2ccccc2OC(F)(F)F)nc1", "enthalpy_above_the_lowest_of_these_ev": 3.579}
{"isomer": "Nc1cc(OC(F)(F)F)c(C(=O)O)c2nc(C=O)ccc12", "enthalpy_above_the_lowest_of_these_ev": 0.000}

### C8H9FOS (±0.009 eV)

{"isomer": "O/C(=C/CF)Cc1cccs1", "enthalpy_above_the_lowest_of_these_ev": 0.090}
{"isomer": "O/C(=C\\CF)Cc1cccs1", "enthalpy_above_the_lowest_of_these_ev": 0.000}

### C5H5NO4 (±0.009 eV)

{"isomer": "O=C/C=C\\[C@@H](C=O)[N+](=O)[O-]", "enthalpy_above_the_lowest_of_these_ev": 0.019}
{"isomer": "O=C/C=C/[C@@H](C=O)[N+](=O)[O-]", "enthalpy_above_the_lowest_of_these_ev": 0.000}

### C9H12N2O3 (±0.01 eV)

{"isomer": "CCO[C@@H]1Cc2nonc2[C@@H]1C(C)=O", "enthalpy_above_the_lowest_of_these_ev": 0.039}
{"isomer": "CCO[C@@H]1Cc2nonc2[C@H]1C(C)=O", "enthalpy_above_the_lowest_of_these_ev": 0.000}

### C7H12O4 (±0.02 eV)

{"isomer": "CC(=O)COCOC[C@@H]1CO1", "enthalpy_above_the_lowest_of_these_ev": 2.445}
{"isomer": "COCOC(=O)OCC1CC1", "enthalpy_above_the_lowest_of_these_ev": 1.342}
{"isomer": "C=CCOCOCCC(=O)O", "enthalpy_above_the_lowest_of_these_ev": 1.096}
{"isomer": "C=CCCOC(=O)OCOC", "enthalpy_above_the_lowest_of_these_ev": 1.092}
{"isomer": "C=C(C)COCOCC(=O)O", "enthalpy_above_the_lowest_of_these_ev": 1.063}
{"isomer": "C=C(C)COC(=O)OCCO", "enthalpy_above_the_lowest_of_these_ev": 0.688}
{"isomer": "CC(C)COC(=O)OCC=O", "enthalpy_above_the_lowest_of_these_ev": 0.279}
{"isomer": "CCCOC(=O)OCC(C)=O", "enthalpy_above_the_lowest_of_these_ev": 0.000}

### C14H15NO (±0.011 eV)

{"isomer": "COc1ccc(/C(=C/CC#N)C2CC2)cc1", "enthalpy_above_the_lowest_of_these_ev": 0.011}
{"isomer": "COc1ccc(/C(=C\\CC#N)C2CC2)cc1", "enthalpy_above_the_lowest_of_these_ev": 0.000}